Electron affinities of radicals (computed, gas phase, 298.15 K, machine-learned potential, ±0.5 kcal/mol)

radical: anion; electron affinity (kcal/mol)
[O]C(=C=O)CC1CCC1: O=C=C([O-])CC1CCC1; 29.3
O=C=CC[CH]C(=O)O: O=C=CC[CH-]C(=O)O; 46.7
[O]CCCC=C=O: O=C=CCCC[O-]; 48.5
O=C=C(Cl)[CH]C(=O)O: O=C=C(Cl)[CH-]C(=O)O; 54.9
O=C=C([S])C[N+](=O)[O-]: O=C=C([S-])C[N+](=O)[O-]; 55.4
[O]C(=O)CCC=C=O: O=C=CCCC(=O)[O-]; 84.1
[O]C(=O)CC(Cl)=C=O: O=C=C(Cl)CC(=O)[O-]; 87.7